## Computed conformers of CC[C@H]1C[C@H](C[C@H]2CCC[C@@H]3C[C@@H]3C2)CCN1 (gas phase, atoms numbered as in the SMILES, hydrogens last, from a machine-learned potential, ±0.4 kJ/mol)

conformer,shape,ΔE (kJ/mol)
1,C1-C2-C3-C4 -180°; C4-C5-C6-C7 179°; C5-C6-C7-C8 171°,0.0
2,C1-C2-C3-C4 -56°; C4-C5-C6-C7 179°; C5-C6-C7-C8 172°,2.7
3,C1-C2-C3-C4 -179°; C4-C5-C6-C7 -178°; C5-C6-C7-C8 172°,5.1
4,C1-C2-C3-C4 170°; C4-C5-C6-C7 54°; C5-C6-C7-C8 61°,5.7
5,C1-C2-C3-C4 65°; C4-C5-C6-C7 141°; C5-C6-C7-C8 -66°; C2 on C3 equatorial; C6 on C5 axial,6.6